Tautomers, calculated (gas phase, 298.15 K, machine-learned potential, ±0.04 eV)

tautomer A: tautomer B | ΔH (A to B) (eV) | ΔG (A to B) (eV) | B at equilibrium (%)
- CN(c1nncn1CCO)C1CCCCc2nc[nH]c21: CN(c1nncn1CCO)C1CCCCc2[nH]cnc21 | 0.098 | 0.122 | <1
- CN(c1nnncc1NCC(F)(F)F)c1cnnc2cc[nH]c12: CN(c1c[nH]nc2ccnc1-2)c1nnncc1NCC(F)(F)F | 0.323 | 0.333 | <1
- CN(c1nnncc1NCC(F)(F)F)c1cnnc2cc[nH]c12: CN(c1cn[nH]c2ccnc1-2)c1nnncc1NCC(F)(F)F | 0.238 | 0.235 | <1
- CN(c1nnncc1NCC(F)(F)F)c1cnnc2cc[nH]c12: CN(c1c[nH]nc2ccnc1-2)c1n[nH]ncc1=NCC(F)(F)F | 0.419 | 0.422 | <1
- CN(c1nnncc1NCC(F)(F)F)c1cnnc2cc[nH]c12: CN(c1cn[nH]c2ccnc1-2)c1n[nH]ncc1=NCC(F)(F)F | 0.336 | 0.337 | <1